# Calculated geometry and vibrations (gas phase, Å, at the energy minimum)

## C=C/C=C(\Cl)C(=O)CCl, C6H6Cl2O

15
C=C/C=C(\Cl)C(=O)CCl
H -1.058 -2.329 -1.916
H 1.409 1.647 3.679
C -0.233 -0.377 -1.598
O 0.579 0.284 -2.199
C 0.505 0.509 0.583
Cl -1.509 -1.278 0.684
C -1.206 -1.316 -2.284
H 1.207 1.073 -0.020
C -0.318 -0.298 -0.107
Cl -1.007 -1.314 -4.033
C 0.532 0.685 2.015
H 2.103 2.096 2.026
H -2.227 -1.023 -2.048
H -0.171 0.117 2.609
C 1.395 1.523 2.607

Harmonic vibrations (cm^-1): 32, 96, 109, 121, 188, 192, 244, 311, 376, 385, 439, 566, 642, 675, 730, 823, 914, 938, 945, 958, 980, 1025, 1160, 1194, 1215, 1283, 1323, 1334, 1448, 1455, 1621, 1668, 1766, 3084, 3138, 3153, 3175, 3193, 3252
Zero-point energy: 66.0 kcal/mol
Entropy at 298.15 K (vibrations below 60 cm^-1 counted as 60): 415.6 J/(mol K)
Rotational constants (GHz): 2.435, 0.549, 0.449

## C=C/C=C(\Cl)C(=O)OC, C6H7ClO2

16
C=C/C=C(\Cl)C(=O)OC
C 0.538 -1.093 0.303
C 1.698 -1.857 0.702
H -0.398 -1.617 0.154
C 1.641 -3.181 0.895
H -2.239 2.414 -1.853
C 0.497 0.232 0.091
Cl 1.884 1.240 0.278
O -0.678 2.183 -0.505
H 2.629 -1.324 0.842
C -0.785 0.867 -0.323
H 0.717 -3.726 0.758
O -1.807 0.243 -0.474
H -2.664 2.669 -0.152
C -1.896 2.821 -0.906
H -1.651 3.872 -1.002
H 2.514 -3.743 1.192

Harmonic vibrations (cm^-1): 42, 113, 125, 139, 160, 199, 220, 315, 367, 380, 429, 453, 675, 681, 772, 787, 932, 950, 951, 988, 1026, 1081, 1186, 1213, 1226, 1287, 1317, 1324, 1454, 1479, 1497, 1507, 1630, 1677, 1771, 3068, 3152, 3152, 3179, 3185, 3193, 3250
Zero-point energy: 75.1 kcal/mol
Entropy at 298.15 K (vibrations below 60 cm^-1 counted as 60): 410.3 J/(mol K)
Rotational constants (GHz): 2.504, 0.813, 0.616

## C=C/C=C(\Cl)C(=O)c1ccccc1, C11H9ClO

22
C=C/C=C(\Cl)C(=O)c1ccccc1
H 1.737 -0.000 -2.857
O -2.980 -0.222 0.215
C 0.163 0.099 -1.405
C 0.946 -0.542 -2.359
C 0.708 -1.876 -2.672
H 0.690 0.337 1.123
H 1.323 -2.375 -3.408
Cl -2.417 2.150 1.814
H 0.342 1.139 -1.170
C -0.327 -2.565 -2.046
H -0.515 -3.600 -2.294
C 1.890 1.875 2.926
C 0.601 1.950 2.567
C -1.802 0.068 0.194
C 0.031 1.072 1.568
H -1.948 -2.433 -0.634
H 2.303 2.539 3.670
C -1.124 -1.922 -1.111
H 2.555 1.147 2.480
C -0.874 -0.590 -0.775
H -0.052 2.682 3.022
C -1.250 1.070 1.153

Harmonic vibrations (cm^-1): 40, 53, 80, 119, 152, 158, 228, 238, 283, 361, 379, 413, 432, 439, 555, 624, 667, 678, 702, 710, 728, 804, 846, 867, 919, 948, 952, 975, 998, 1013, 1017, 1026, 1047, 1095, 1110, 1176, 1198, 1210, 1282, 1313, 1325, 1330, 1354, 1452, 1481, 1527, 1620, 1627, 1648, 1672, 1720, 3150, 3177, 3184, 3192, 3197, 3199, 3207, 3212, 3248
Zero-point energy: 104.9 kcal/mol
Entropy at 298.15 K (vibrations below 60 cm^-1 counted as 60): 456.5 J/(mol K)
Rotational constants (GHz): 1.094, 0.447, 0.344